Acidities (computed, gas phase, 298.15 K, machine-learned potential, ±0.5 kcal/mol)

**CC(=O)NCOC(=O)C(O)NC(C)=O**

ion formed                      atom  deprotonation enthalpy (kcal/mol)
CC(=O)[N-]COC(=O)C(O)NC(C)=O    N     336.7
CC(=O)[N-]C(O)C(=O)OCNC(C)=O    N     338.4
CC(=O)NCOC(=O)C([O-])NC(C)=O    O     347.8
CC(=O)NCOC(=O)[C-](O)NC(C)=O    C     352.4
[CH2-]C(=O)NC(O)C(=O)OCNC(C)=O  C     354.4
[CH2-]C(=O)NCOC(=O)C(O)NC(C)=O  C     359.7

**CC(=O)CCOC(=O)OCC1CC1**

ion formed                  atom  deprotonation enthalpy (kcal/mol)
CC(=O)[CH-]COC(=O)OCC1CC1   C     355.9
[CH2-]C(=O)CCOC(=O)OCC1CC1  C     362.5

**CSC1CC(CO)CO1**

ion formed        atom  deprotonation enthalpy (kcal/mol)
CSC1CC(C[O-])CO1  O     368.8

**CC(C)c1cccc(C(=O)OCC(=O)O)c1**

ion formed                        atom  deprotonation enthalpy (kcal/mol)
CC(C)c1cccc(C(=O)OCC(=O)[O-])c1   O     336.0
CC(C)c1cccc(C(=O)O[CH-]C(=O)O)c1  C     359.7

**COCOC(=O)C(N)CN**

ion formed           atom  deprotonation enthalpy (kcal/mol)
COCOC(=O)[C-](N)CN   C     362.7
COCOC(=O)C([NH-])CN  N     377.0
COCOC(=O)C(N)C[NH-]  N     382.5

**NC(=O)C1CCCC(O)O1**

ion formed             atom  deprotonation enthalpy (kcal/mol)
[NH-]C(=O)C1CCCC(O)O1  N     349.5
NC(=O)C1CCCC([O-])O1   O     355.5
NC(=O)[C-]1CCCC(O)O1   C     371.7

**CC(=O)Nc1cc(Cl)ccn1**

ion formed                atom  deprotonation enthalpy (kcal/mol)
CC(=O)[N-]c1cc(Cl)ccn1    N     345.8
[CH2-]C(=O)Nc1cc(Cl)ccn1  C     360.7